Calculated conformers (gas phase, atoms numbered as in the SMILES, hydrogens last, ±0.1 kcal/mol)

CO/C(COC(F)(F)F)=N\COC(F)(F)F

conformer	shape	relative energy (kcal/mol)
1	C1-O2-C3-C4 -3°; O2-C3-C4-O5 -63°; C3-C4-O5-C6 168°; C4-O5-C6-F7 -64°; C3-N10-C11-O12 -178°	0.00
2	C1-O2-C3-C4 0°; O2-C3-C4-O5 -63°; C3-C4-O5-C6 169°; C4-O5-C6-F7 57°; C3-N10-C11-O12 -175°	0.14
3	C1-O2-C3-C4 2°; O2-C3-C4-O5 64°; C3-C4-O5-C6 -167°; C4-O5-C6-F7 -176°; C3-N10-C11-O12 176°	0.29
4	C1-O2-C3-C4 -1°; O2-C3-C4-O5 -57°; C3-C4-O5-C6 -71°; C4-O5-C6-F7 -174°; C3-N10-C11-O12 -178°	0.34
5	C1-O2-C3-C4 4°; O2-C3-C4-O5 -57°; C3-C4-O5-C6 -69°; C4-O5-C6-F7 -174°; C3-N10-C11-O12 -178°	0.43

COC(=O)[P@H]Cc1ccco1

conformer	shape	relative energy (kcal/mol)
1	C1-O2-C3-O4 -1°; O2-C3-P5-C6 144°; C3-P5-C6-C7 -61°; P5-C6-C7-C8 99°	0.00
2	C1-O2-C3-O4 -2°; O2-C3-P5-C6 -48°; C3-P5-C6-C7 -52°; P5-C6-C7-C8 102°	1.01
3	C1-O2-C3-O4 0°; O2-C3-P5-C6 155°; C3-P5-C6-C7 -166°; P5-C6-C7-C8 -109°	1.37
4	C1-O2-C3-O4 -4°; O2-C3-P5-C6 -52°; C3-P5-C6-C7 -62°; P5-C6-C7-C8 -110°	1.58
5	C1-O2-C3-O4 -1°; O2-C3-P5-C6 153°; C3-P5-C6-C7 -172°; P5-C6-C7-C8 106°	1.72

CC(=O)/C=C\[C@H](O)C(=O)O

conformer	shape	relative energy (kcal/mol)
1	C1-C2-C4-C5 154°; C4-C5-C6-O7 -148°; C5-C6-O7-H17 -114°; C5-C6-C8-O9 110°; C6-C8-O10-H18 -4°; hydrogen bond O7-H···O9 1.99 Å; hydrogen bond O10-H···O3 1.71 Å	0.00
2	C1-C2-C4-C5 -165°; C4-C5-C6-O7 -62°; C5-C6-O7-H17 71°; C5-C6-C8-O9 -41°; C6-C8-O10-H18 -5°; hydrogen bond O7-H···O3 1.84 Å; hydrogen bond O10-H···O7 1.90 Å	2.54
3	C1-C2-C4-C5 151°; C4-C5-C6-O7 67°; C5-C6-O7-H17 -56°; C5-C6-C8-O9 -31°; C6-C8-O10-H18 -7°; hydrogen bond O7-H···O3 1.84 Å; hydrogen bond O10-H···O7 1.99 Å	4.34
4	C1-C2-C4-C5 170°; C4-C5-C6-O7 -141°; C5-C6-O7-H17 -127°; C5-C6-C8-O9 124°; C6-C8-O10-H18 -178°; hydrogen bond O7-H···O9 2.03 Å	5.15

NCC1(CN)CC[C@H](C(N)=O)NC1

conformer	shape	relative energy (kcal/mol)
1	H14-N1-C2-C3 -73°; N1-C2-C3-C4 -51°; C2-C3-C4-N5 -50°; C3-C4-N5-H20 81°; C7-C8-C9-N10 -100°; C2 on C3 axial; C4 on C3 equatorial; C9 on C8 equatorial	0.00
2	H14-N1-C2-C3 -174°; N1-C2-C3-C4 49°; C2-C3-C4-N5 49°; C3-C4-N5-H20 -80°; C7-C8-C9-N10 -149°; C2 on C3 equatorial; C4 on C3 axial; C9 on C8 equatorial	0.29
3	H14-N1-C2-C3 -161°; N1-C2-C3-C4 -175°; C2-C3-C4-N5 -60°; C3-C4-N5-H20 -166°; C7-C8-C9-N10 -149°; C2 on C3 equatorial; C4 on C3 axial; C9 on C8 equatorial	1.30
4	H14-N1-C2-C3 -162°; N1-C2-C3-C4 -61°; C2-C3-C4-N5 -171°; C3-C4-N5-H20 -79°; C7-C8-C9-N10 -149°; C2 on C3 equatorial; C4 on C3 axial; C9 on C8 equatorial; hydrogen bond N12-H···N5 2.23 Å	2.15
5	H14-N1-C2-C3 62°; N1-C2-C3-C4 -178°; C2-C3-C4-N5 -172°; C3-C4-N5-H20 -80°; C7-C8-C9-N10 -148°; C2 on C3 equatorial; C4 on C3 axial; C9 on C8 equatorial; hydrogen bond N12-H···N5 2.22 Å	2.24

O=CCCC(=O)CC(=O)O

conformer	shape	relative energy (kcal/mol)
1	O1-C2-C3-C4 2°; C2-C3-C4-C5 -64°; C3-C4-C5-O6 -34°; C4-C5-C7-C8 162°; C5-C7-C8-O9 -162°; hydrogen bond O10-H···O6 1.75 Å	0.00
2	O1-C2-C3-C4 2°; C2-C3-C4-C5 -64°; C3-C4-C5-O6 -40°; C4-C5-C7-C8 58°; C5-C7-C8-O9 1°	0.09
3	O1-C2-C3-C4 -4°; C2-C3-C4-C5 173°; C3-C4-C5-O6 -12°; C4-C5-C7-C8 -75°; C5-C7-C8-O9 3°	1.54

CSc1ccc(CCO)o1

conformer	shape	relative energy (kcal/mol)
1	C1-S2-C3-C4 -114°; C5-C6-C7-C8 -119°; C6-C7-C8-O9 -71°; C7-C8-O9-H20 55°	0.00
2	C1-S2-C3-C4 -3°; C5-C6-C7-C8 118°; C6-C7-C8-O9 71°; C7-C8-O9-H20 -53°	1.44
3	C1-S2-C3-C4 -112°; C5-C6-C7-C8 -112°; C6-C7-C8-O9 -178°; C7-C8-O9-H20 -68°	1.52
4	C1-S2-C3-C4 -180°; C5-C6-C7-C8 -102°; C6-C7-C8-O9 63°; C7-C8-O9-H20 -53°	2.08